Enthalpies of isomers, calculated (gas phase, 298.15 K):

**C6H9F3S (±0.009 eV)**

| isomer | ΔH relative to the lowest isomer listed (eV) |
| --- | --- |
| FC(F)(F)[C@@H]1CCC[C@H]1S | 0.000 |
| FC(F)(F)[C@@H]1CCC[C@@H]1S | 0.112 |

**C13H13NO4 (±0.03 eV)**

| isomer | ΔH relative to the lowest isomer listed (eV) |
| --- | --- |
| N#Cc1ccc([C@@H](O)CC(=O)CCC(=O)O)cc1 | 0.000 |
| N#Cc1ccc(CC(=O)C[C@@H](O)CC(=O)O)cc1 | 0.062 |